## Interaction energies (computed, gas phase, molecules kept rigid in the shapes that they have in contact, zero with the same shapes far apart, machine-learned potential, ±0.1 kcal/mol)

### C=NO and furan, c1ccoc1, H···O

| distance (Å) | interaction energy (kcal/mol) |
| --- | --- |
| 1.55 | -0.8 |
| 1.75 | -4.8 |
| 1.95 | -5.6 |
| 2.15 | -5.2 |
| 2.35 | -4.4 |
| 2.65 | -3.2 |
| 2.95 | -2.2 |
| 3.45 | -1.2 |
| 3.95 | -0.7 |
| 4.95 | -0.3 |
| 5.95 | -0.1 |
| 7.95 | 0.0 |

### C=C/C=C/P and methanethiol, CS, C···S

| distance (Å) | interaction energy (kcal/mol) |
| --- | --- |
| 3.32 | -1.8 |
| 3.52 | -3.1 |
| 3.72 | -3.4 |
| 3.92 | -3.2 |
| 4.12 | -2.8 |
| 4.42 | -2.2 |
| 4.72 | -1.6 |
| 5.22 | -1.0 |
| 5.72 | -0.6 |
| 6.72 | -0.2 |
| 7.72 | -0.1 |
| 9.72 | 0.0 |